Isomers (calculated, gas phase, 298.15 K):

C10H15BN2O5 (±3 kJ/mol)

isomer                                           ΔH relative to the lowest isomer listed (kJ/mol)
CCOc1c(CN)ncc(B(O)O)c1C(=O)OC                    0.0
CCO[C@@H](C)Oc1ncccc1B(O)O/C=N\O                 147.8
OB(O)[C@@H]1NCC[C@@]2([C@H](O)c3ccco3)N[C@H]2O1  162.3

C5H5NO2S (±1.7 kJ/mol)

isomer                       ΔH relative to the lowest isomer listed (kJ/mol)
N#C[C@@H]1C[C@@H](S)C(=O)O1  0.0
O=[N+]([O-])Cc1cccs1         246.9
O=NOCc1cccs1                 250.5

C9H18N2O2 (±2 kJ/mol)

isomer                          ΔH relative to the lowest isomer listed (kJ/mol)
CC(=O)ON1CCC(N(C)C)CC1          0.0
CC(C)(C)C1CCN([N+](=O)[O-])CC1  115.6

C12H15O2P (±1 kJ/mol)

isomer                          ΔH relative to the lowest isomer listed (kJ/mol)
CP(C)[C@@H](C=O)/C=C\Oc1ccccc1  0.0
CP(C)[C@@H](C=O)/C=C/Oc1ccccc1  9.7

C10H20BrClN2O2Si (±1.1 kJ/mol)

isomer                                               ΔH relative to the lowest isomer listed (kJ/mol)
C[C@@H]1C[C@H](Br)[C@]1(Cl)N(C(=O)NCO)[Si](C)(C)C    0.0
C[C@@H]1C[C@@H](Br)[C@@]1(Cl)N(C(=O)NCO)[Si](C)(C)C  0.4
C[C@@H]1C[C@H](Br)[C@@]1(Cl)N(C(=O)NCO)[Si](C)(C)C   4.3

C10H11N (±0.9 kJ/mol)

isomer                ΔH relative to the lowest isomer listed (kJ/mol)
C#CC/C(=C/CC#N)C1CC1  0.0
C#CC/C(=C\CC#N)C1CC1  2.2